Computed enthalpies of homolysis of C#CC=CCN (gas phase, 298.15 K, machine-learned potential, ±1.8 kJ/mol):

bond: radicals formed, enthalpy of homolysis (kJ/mol)
C-N: C#CC=C[CH2] + [NH2] (amino radical), 280
C-H: C#CC=C[CH]N + [H] (hydrogen atom), 307
C-C: [CH]=CC#C + [CH2]N, 402
N-H: C#CC=CC[NH] + [H] (hydrogen atom), 419
C-H: C#C[C]=CCN + [H] (hydrogen atom), 426
C-H: C#CC=[C]CN + [H] (hydrogen atom), 458
C-H: [C]#CC=CCN + [H] (hydrogen atom), 544
C-C: [C]#C + [CH]=CCN, 580